Relaxed molecules, computed positions (Å). Atoms in no particular order

17
C7H7NO2
H -1.049 -1.664 0.468
H -1.325 0.543 3.726
C 0.228 -1.678 -2.514
H 0.261 1.304 3.417
C -0.731 1.108 3.019
C 0.120 -0.056 -0.346
H -1.211 2.052 2.778
O 0.568 1.920 0.901
H 0.252 -2.348 -3.364
C 0.824 0.380 -1.464
C -0.497 -1.305 -0.388
C 0.055 0.830 0.844
H 1.306 1.346 -1.442
O -0.641 0.285 1.850
N -0.452 -2.111 -1.450
H 1.411 -0.157 -3.464
C 0.880 -0.449 -2.572

SMILES: COC(=O)c1cccnc1

23
C8H8F3NO3
F -2.250 -0.748 -3.195
H 2.969 -1.895 2.215
H -1.171 0.731 2.214
O -0.734 1.878 0.088
H -1.640 1.990 -0.220
H 1.622 1.982 -0.411
C 2.639 -1.044 1.635
H -0.332 -0.208 -1.609
F -3.131 -1.931 -1.639
O -1.389 0.150 1.479
H -1.023 -1.397 -0.461
C 0.891 0.279 0.680
C 1.282 -0.825 1.429
C 3.209 0.802 0.436
H 0.546 -1.494 1.852
C -2.942 -0.675 -2.053
F -4.117 -0.136 -2.310
C -0.576 0.524 0.397
C -1.008 -0.353 -0.769
H 4.000 1.435 0.054
O -2.326 0.079 -1.132
N 3.600 -0.254 1.152
C 1.881 1.110 0.169

SMILES: OC(O)(COC(F)(F)F)c1ccncc1

15
C4H7ClO3
C 0.875 -1.122 0.900
O -1.304 -0.269 0.710
H -0.596 -2.031 1.654
O 0.309 -2.264 1.409
H -0.228 2.477 -2.003
C -0.099 -0.398 -0.017
H 0.531 1.636 0.301
O -1.668 1.108 -1.733
C -0.568 1.556 -1.500
Cl 1.426 -0.020 2.237
H -0.251 -1.074 -0.867
C 0.396 0.939 -0.529
H -1.975 0.008 0.077
H 1.785 -1.393 0.375
H 1.371 0.846 -1.017

SMILES: O=CC[C@H](O)[C@H](O)Cl

33
C13H19N
C -0.791 0.729 -0.298
H 0.228 -0.841 -1.359
C -2.122 2.190 -1.704
H -2.773 3.050 -1.794
H 3.242 -2.913 0.599
C -1.774 1.471 -2.844
H -0.331 -1.777 0.706
C -0.254 0.345 1.053
H 3.650 -0.905 1.677
H -1.643 -1.209 1.744
H 1.977 0.051 3.195
H -0.631 -0.195 -3.565
H -0.114 -0.822 3.588
C 0.335 -1.283 2.707
C 2.790 -1.493 2.001
C 1.278 0.375 1.160
H -2.531 2.914 -4.246
C 1.647 -0.544 2.343
C -0.924 0.375 -2.691
H 1.752 -3.072 1.210
H 1.661 1.388 1.281
H -0.670 1.037 1.793
C -1.639 1.822 -0.451
H -3.232 1.310 -4.416
H 0.500 -2.333 2.953
H 3.088 -2.032 2.908
C -0.587 -1.080 1.506
H -1.921 2.400 0.421
H -1.595 1.612 -4.982
C -0.440 0.009 -1.443
C -2.310 1.849 -4.196
H 1.704 -0.037 0.244
N 2.432 -2.389 0.898

SMILES: Cc1ccc([C@H]2CC[C@@H](CN)C2)cc1

17
C8H6N2O
O 0.202 0.057 -1.688
C 3.148 -1.043 1.116
H 2.056 -0.625 -0.645
C -2.048 0.687 -1.170
C -0.337 0.090 0.625
H -2.261 1.640 -0.684
H -2.757 -0.032 -0.754
H 3.145 -1.084 2.197
H 0.907 -0.384 2.224
N -2.291 0.632 2.240
C -2.255 0.809 -2.608
C -0.626 0.253 -0.831
C 2.056 -0.668 0.431
H 4.061 -1.315 0.609
N -2.445 0.913 -3.742
C -1.404 0.385 1.536
C 0.851 -0.314 1.143

SMILES: C=C/C=C(/C#N)C(=O)CC#N

25
C11H13F
C 1.913 -0.414 -2.413
C 1.509 -0.370 0.337
H -0.898 -1.806 2.099
H 2.089 -0.446 -3.478
C -2.071 -0.037 0.328
C 2.360 -1.323 -0.216
C 2.542 -1.326 -1.584
H 0.022 1.579 1.220
H -2.625 0.711 2.324
C -2.075 -0.081 1.823
H -1.468 -0.860 -0.062
C 1.069 0.529 -1.838
C -1.556 1.295 -0.220
F 3.360 -2.242 -2.133
H 2.874 -2.050 0.395
H 0.574 1.251 -2.476
C -1.459 -1.003 2.561
H 1.352 -0.356 1.408
H 0.172 2.573 -0.218
H -1.506 -0.985 3.641
H -1.671 1.303 -1.305
H -3.090 -0.188 -0.037
H -2.176 2.107 0.168
C 0.852 0.566 -0.459
C -0.093 1.575 0.135

SMILES: C=CCCCc1ccc(F)cc1